# Conformers, calculated (gas phase, atoms numbered as in the SMILES, hydrogens last, ±0.1 kcal/mol)

## C=C(CO/C=C/C(N)=O)SC

conformer	shape	energy above the lowest (kcal/mol)
1	C1-C2-C3-O4 136°; C2-C3-O4-C5 -73°; C3-O4-C5-C6 0°; C5-C6-C7-N8 -177°; C6-C7-N8-H18 171°	0.00
2	C1-C2-C3-O4 -9°; C2-C3-O4-C5 -80°; C3-O4-C5-C6 5°; C5-C6-C7-N8 -180°; C6-C7-N8-H18 12°	0.19
3	C1-C2-C3-O4 -10°; C2-C3-O4-C5 -180°; C3-O4-C5-C6 -1°; C5-C6-C7-N8 179°; C6-C7-N8-H18 -13°	0.39
4	C1-C2-C3-O4 -104°; C2-C3-O4-C5 -177°; C3-O4-C5-C6 -1°; C5-C6-C7-N8 179°; C6-C7-N8-H18 -172°	0.42

## C=C(CO/C=C/C(N)=O)[Si](C)(C)C

conformer	shape	energy above the lowest (kcal/mol)
1	C1-C2-C3-O4 -134°; C2-C3-O4-C5 -176°; C3-O4-C5-C6 -1°; C5-C6-C7-N8 180°; C6-C7-N8-H20 13°	0.00
2	C1-C2-C3-O4 -142°; C2-C3-O4-C5 75°; C3-O4-C5-C6 -2°; C5-C6-C7-N8 178°; C6-C7-N8-H20 173°	0.01
3	C1-C2-C3-O4 -130°; C2-C3-O4-C5 72°; C3-O4-C5-C6 -177°; C5-C6-C7-N8 -179°; C6-C7-N8-H20 -173°	0.51
4	C1-C2-C3-O4 11°; C2-C3-O4-C5 80°; C3-O4-C5-C6 -4°; C5-C6-C7-N8 -180°; C6-C7-N8-H20 -13°	0.62

## C=C(CO/C=C\C(N)=O)c1ccc(C#N)cc1

conformer	shape	energy above the lowest (kcal/mol)
1	C1-C2-C3-O4 126°; C2-C3-O4-C5 -69°; C3-O4-C5-C6 145°; C5-C6-C7-N8 5°; C6-C7-N8-H24 -174°	0.00
2	C1-C2-C3-O4 131°; C2-C3-O4-C5 -180°; C3-O4-C5-C6 -163°; C5-C6-C7-N8 2°; C6-C7-N8-H24 -179°	0.44
3	C1-C2-C3-O4 -102°; C2-C3-O4-C5 -173°; C3-O4-C5-C6 169°; C5-C6-C7-N8 0°; C6-C7-N8-H24 174°	0.74

## C=C(CO/C=C\C(N)=O)c1ccco1

conformer	shape	energy above the lowest (kcal/mol)
1	C1-C2-C3-O4 126°; C2-C3-O4-C5 -61°; C3-O4-C5-C6 178°; C5-C6-C7-N8 1°; C6-C7-N8-H21 9°	0.00
2	C1-C2-C3-O4 -120°; C2-C3-O4-C5 -178°; C3-O4-C5-C6 167°; C5-C6-C7-N8 -2°; C6-C7-N8-H21 177°	0.11
3	C1-C2-C3-O4 4°; C2-C3-O4-C5 79°; C3-O4-C5-C6 -173°; C5-C6-C7-N8 3°; C6-C7-N8-H21 -177°	0.34